**Calculated conformers (gas phase, atoms numbered as in the SMILES, hydrogens last, ±0.004 eV)**

C=CNC(=O)N1C[C@H](C(=O)OC)[C@@H](C(F)F)[C@H]1C

conformer,shape,ΔE (eV)
1,C1-C2-N3-C4 -177°; C2-N3-C4-O5 0°; N3-C4-N6-C7 -7°; C7-C8-C9-O10 -49°; C8-C9-O11-C12 176°,0.000
2,C1-C2-N3-C4 178°; C2-N3-C4-O5 2°; N3-C4-N6-C7 -8°; C7-C8-C9-O10 -126°; C8-C9-O11-C12 179°,0.026
3,C1-C2-N3-C4 -180°; C2-N3-C4-O5 0°; N3-C4-N6-C7 -8°; C7-C8-C9-O10 -49°; C8-C9-O11-C12 176°,0.030
4,C1-C2-N3-C4 179°; C2-N3-C4-O5 0°; N3-C4-N6-C7 174°; C7-C8-C9-O10 -57°; C8-C9-O11-C12 178°,0.048
5,C1-C2-N3-C4 179°; C2-N3-C4-O5 1°; N3-C4-N6-C7 -4°; C7-C8-C9-O10 -5°; C8-C9-O11-C12 180°,0.057

C=CNC(=O)N1C[C@H](C(=O)OC)[C@@H](C(F)F)[C@@H]1C

conformer,shape,ΔE (eV)
1,C1-C2-N3-C4 -178°; C2-N3-C4-O5 0°; N3-C4-N6-C7 12°; C7-C8-C9-O10 10°; C8-C9-O11-C12 -178°,0.000
2,C1-C2-N3-C4 -179°; C2-N3-C4-O5 2°; N3-C4-N6-C7 -169°; C7-C8-C9-O10 -125°; C8-C9-O11-C12 180°,0.015
3,C1-C2-N3-C4 -173°; C2-N3-C4-O5 -1°; N3-C4-N6-C7 23°; C7-C8-C9-O10 -56°; C8-C9-O11-C12 177°,0.021
4,C1-C2-N3-C4 -172°; C2-N3-C4-O5 -1°; N3-C4-N6-C7 24°; C7-C8-C9-O10 -56°; C8-C9-O11-C12 178°,0.023
5,C1-C2-N3-C4 -173°; C2-N3-C4-O5 -2°; N3-C4-N6-C7 19°; C7-C8-C9-O10 -128°; C8-C9-O11-C12 179°,0.027

C=CNC(=O)O[C@H]1CCC[C@H]1[C@H](C)[C@H]1CCC[C@H]1C

conformer,shape,ΔE (eV)
1,C1-C2-N3-C4 -180°; C2-N3-C4-O5 1°; N3-C4-O6-C7 -178°; C4-O6-C7-C8 93°; C10-C11-C12-C13 -58°,0.000
2,C1-C2-N3-C4 -177°; C2-N3-C4-O5 177°; N3-C4-O6-C7 175°; C4-O6-C7-C8 128°; C10-C11-C12-C13 -54°,0.006
3,C1-C2-N3-C4 179°; C2-N3-C4-O5 0°; N3-C4-O6-C7 179°; C4-O6-C7-C8 88°; C10-C11-C12-C13 -163°,0.029
4,C1-C2-N3-C4 1°; C2-N3-C4-O5 1°; N3-C4-O6-C7 -178°; C4-O6-C7-C8 87°; C10-C11-C12-C13 -59°,0.037
5,C1-C2-N3-C4 0°; C2-N3-C4-O5 0°; N3-C4-O6-C7 -177°; C4-O6-C7-C8 81°; C10-C11-C12-C13 46°,0.058

C=CNC(=O)Oc1ncnc(C(F)(F)F)n1

conformer,shape,ΔE (eV)
1,C1-C2-N3-C4 178°; C2-N3-C4-O5 2°; N3-C4-O6-C7 -158°; C4-O6-C7-N8 -136°; N10-C11-C12-F13 -178°,0.000
2,C1-C2-N3-C4 -179°; C2-N3-C4-O5 -1°; N3-C4-O6-C7 178°; C4-O6-C7-N8 95°; N10-C11-C12-F13 -63°,0.020
3,C1-C2-N3-C4 -2°; C2-N3-C4-O5 3°; N3-C4-O6-C7 -153°; C4-O6-C7-N8 -140°; N10-C11-C12-F13 -179°,0.061
4,C1-C2-N3-C4 -2°; C2-N3-C4-O5 3°; N3-C4-O6-C7 -155°; C4-O6-C7-N8 44°; N10-C11-C12-F13 -128°,0.062
5,C1-C2-N3-C4 180°; C2-N3-C4-O5 179°; N3-C4-O6-C7 159°; C4-O6-C7-N8 132°; N10-C11-C12-F13 -136°,0.072